# Conformers of NCCC(O)O, calculated (isolated molecules, atoms numbered as in the SMILES, hydrogens last, ±0.4 kJ/mol)

| conformer | shape | relative energy (kJ/mol) |
| --- | --- | --- |
| 1 | H7-N1-C2-C3 72°; N1-C2-C3-C4 64°; C2-C3-C4-O5 60°; C3-C4-O5-H14 -170°; C3-C4-O6-H15 39°; hydrogen bond O6-H···N1 1.92 Å | 0.00 |
| 2 | H7-N1-C2-C3 -148°; N1-C2-C3-C4 -45°; C2-C3-C4-O5 76°; C3-C4-O5-H14 -42°; C3-C4-O6-H15 178°; hydrogen bond O5-H···N1 1.99 Å | 6.35 |
| 3 | H7-N1-C2-C3 -170°; N1-C2-C3-C4 69°; C2-C3-C4-O5 -59°; C3-C4-O5-H14 26°; C3-C4-O6-H15 164°; hydrogen bond O5-H···N1 1.90 Å | 9.71 |
| 4 | H7-N1-C2-C3 -71°; N1-C2-C3-C4 71°; C2-C3-C4-O5 176°; C3-C4-O5-H14 177°; C3-C4-O6-H15 -49° | 14.59 |
| 5 | H7-N1-C2-C3 -69°; N1-C2-C3-C4 -64°; C2-C3-C4-O5 -65°; C3-C4-O5-H14 176°; C3-C4-O6-H15 58° | 15.96 |